Reaction energies (computed, gas phase, 298.15 K, ±0.6 kcal/mol):

reaction: type; heat of reaction (kcal/mol); ΔG (kcal/mol)
COC1CCCNC1 + ClCl → COC1CCCNC1Cl + Cl: chlorination of a saturated carbon; -35.6; -34.7
COC1CCCNC1 + ClCl → COC1CCC(Cl)NC1 + Cl: chlorination of a saturated carbon; -36.3; -35.7
CSCC(OC(C)=O)c1ccccc1 + O[N+](=O)[O-] → CSCC(OC(C)=O)c1cccc([N+](=O)[O-])c1 + O: nitration of the aromatic ring with nitric acid; -30.3; -28.6
CSCC(OC(C)=O)c1ccccc1 + ClCl → CSCC(Cl)(OC(C)=O)c1ccccc1 + Cl: chlorination of a saturated carbon; -26.3; -25.0
C=CCC=[N+]=[N-] + C=CC=C → [N-]=[N+]=CCC1CC=CCC1: Diels-Alder reaction with 1,3-butadiene; -40.5; -25.2
C=CCC=[N+]=[N-] + ClCl → C=CC(Cl)C=[N+]=[N-] + Cl: chlorination of a saturated carbon; -29.8; -28.8
CC(=O)N1CCCNC1 + ClCl → CC(=O)N1CCCNC1Cl + Cl: chlorination of a saturated carbon; -36.1; -35.6
CC(=O)N1CCCNC1 + ClCl → CC(=O)N1CNCCC1Cl + Cl: chlorination of a saturated carbon; -33.0; -32.4